**Calculated conformers (gas phase, atoms numbered as in the SMILES, hydrogens last, ±0.1 kcal/mol)**

**O=C(N[C@H]1C[C@@H]2NCCC[C@@H]21)c1cnc[nH]1**

| conformer | shape | ΔE (kcal/mol) |
| --- | --- | --- |
| 1 | O1-C2-N3-C4 -2°; C2-N3-C4-C5 170°; O1-C2-C12-C13 -175° | 0.00 |
| 2 | O1-C2-N3-C4 -3°; C2-N3-C4-C5 137°; O1-C2-C12-C13 179° | 1.13 |
| 3 | O1-C2-N3-C4 -4°; C2-N3-C4-C5 166°; O1-C2-C12-C13 -175° | 1.24 |
| 4 | O1-C2-N3-C4 179°; C2-N3-C4-C5 -173°; O1-C2-C12-C13 178° | 3.84 |
| 5 | O1-C2-N3-C4 -3°; C2-N3-C4-C5 177°; O1-C2-C12-C13 -179° | 4.30 |

**O=C(NC1C[C@H]2NCN[C@@H]2C1)c1cncc(Oc2nnn[nH]2)c1**

| conformer | shape | ΔE (kcal/mol) |
| --- | --- | --- |
| 1 | O1-C2-N3-C4 -3°; C2-N3-C4-C5 -77°; O1-C2-C12-C13 24°; C15-C16-O17-C18 143°; C16-O17-C18-N19 0° | 0.00 |
| 2 | O1-C2-N3-C4 2°; C2-N3-C4-C5 -77°; O1-C2-C12-C13 -25°; C15-C16-O17-C18 -149°; C16-O17-C18-N19 -3° | 0.19 |
| 3 | O1-C2-N3-C4 -3°; C2-N3-C4-C5 -76°; O1-C2-C12-C13 24°; C15-C16-O17-C18 146°; C16-O17-C18-N19 1° | 0.38 |
| 4 | O1-C2-N3-C4 -3°; C2-N3-C4-C5 -75°; O1-C2-C12-C13 -155°; C15-C16-O17-C18 -130°; C16-O17-C18-N19 8° | 1.00 |
| 5 | O1-C2-N3-C4 3°; C2-N3-C4-C5 163°; O1-C2-C12-C13 154°; C15-C16-O17-C18 135°; C16-O17-C18-N19 -8° | 1.08 |

**O=C(N[C@H]1C[C@H]2NCN[C@H]2C1)c1cncc(Oc2nnn[nH]2)c1**

| conformer | shape | ΔE (kcal/mol) |
| --- | --- | --- |
| 1 | O1-C2-N3-C4 -8°; C2-N3-C4-C5 169°; O1-C2-C12-C13 11°; C15-C16-O17-C18 141°; C16-O17-C18-N19 -7°; hydrogen bond N3-H···N7 2.05 Å | 0.00 |
| 2 | O1-C2-N3-C4 -6°; C2-N3-C4-C5 165°; O1-C2-C12-C13 1°; C15-C16-O17-C18 147°; C16-O17-C18-N19 -4°; hydrogen bond N3-H···N7 2.09 Å | 0.05 |
| 3 | O1-C2-N3-C4 -6°; C2-N3-C4-C5 168°; O1-C2-C12-C13 -14°; C15-C16-O17-C18 -72°; C16-O17-C18-N19 -8°; hydrogen bond N3-H···N7 2.16 Å | 3.62 |
| 4 | O1-C2-N3-C4 -7°; C2-N3-C4-C5 169°; O1-C2-C12-C13 -12°; C15-C16-O17-C18 73°; C16-O17-C18-N19 -177°; hydrogen bond N3-H···N7 2.12 Å | 5.53 |
| 5 | O1-C2-N3-C4 0°; C2-N3-C4-C5 82°; O1-C2-C12-C13 -157°; C15-C16-O17-C18 -136°; C16-O17-C18-N19 8° | 7.84 |

**O=C(N[C@@H]1C[C@H]2NCN[C@H]2C1)c1cncc(Oc2nnn[nH]2)c1**

| conformer | shape | ΔE (kcal/mol) |
| --- | --- | --- |
| 1 | O1-C2-N3-C4 160°; C2-N3-C4-C5 -54°; O1-C2-C12-C13 -48°; C15-C16-O17-C18 -154°; C16-O17-C18-N19 -128°; hydrogen bond N22-H···N7 1.86 Å | 0.00 |
| 2 | O1-C2-N3-C4 -4°; C2-N3-C4-C5 -81°; O1-C2-C12-C13 25°; C15-C16-O17-C18 148°; C16-O17-C18-N19 -1° | 2.79 |
| 3 | O1-C2-N3-C4 2°; C2-N3-C4-C5 -160°; O1-C2-C12-C13 159°; C15-C16-O17-C18 47°; C16-O17-C18-N19 4° | 3.13 |
| 4 | O1-C2-N3-C4 2°; C2-N3-C4-C5 -163°; O1-C2-C12-C13 162°; C15-C16-O17-C18 -49°; C16-O17-C18-N19 1° | 3.35 |